Computed bond strengths (gas phase, 298.15 K, from a machine-learned potential, ±2 kJ/mol):

FCc1ncccc1Cc1ccccc1

bond: radicals formed, bond dissociation enthalpy (kJ/mol)
- C-H: FCc1nc[c]cc1Cc1ccccc1 + [H] (hydrogen atom), 473.8
- C-H: FCc1ncccc1Cc1cc[c]cc1 + [H] (hydrogen atom), 472.4
- C-H: FCc1ncccc1Cc1[c]cccc1 + [H] (hydrogen atom), 471.4
- C-H: FCc1ncccc1Cc1c[c]ccc1 + [H] (hydrogen atom), 470.9
- C-H: FCc1ncc[c]c1Cc1ccccc1 + [H] (hydrogen atom), 468.9
- C-H: FCc1n[c]ccc1Cc1ccccc1 + [H] (hydrogen atom), 451.4
- C-F: [F] (fluorine atom) + [CH2]c1ncccc1Cc1ccccc1, 419.1
- C-C: [CH2]F + [c]1ncccc1Cc1ccccc1, 415.0
- C-C: FCc1[c]cccn1 + [CH2]c1ccccc1 (benzyl radical), 383.7
- C-C: [CH2]c1cccnc1CF + [c]1ccccc1 (phenyl radical), 383.1
- C-H: F[CH]c1ncccc1Cc1ccccc1 + [H] (hydrogen atom), 375.0
- C-H: FCc1ncccc1[CH]c1ccccc1 + [H] (hydrogen atom), 351.2

Fc1ccc(-c2ccccn2)cc1 (2-(4-fluorophenyl)pyridine)

- C-F: [F] (fluorine atom) + [c]1ccc(-c2ccccn2)cc1, 530.6
- C-C: Fc1cc[c]cc1 + [c]1ccccn1, 481.4
- C-H: Fc1[c]cc(-c2ccccn2)cc1 + [H] (hydrogen atom), 481.2
- C-H: Fc1ccc(-c2cc[c]cn2)cc1 + [H] (hydrogen atom), 476.1
- C-H: Fc1ccc(-c2c[c]ccn2)cc1 + [H] (hydrogen atom), 468.8
- C-H: Fc1c[c]c(-c2ccccn2)cc1 + [H] (hydrogen atom), 467.2
- C-H: Fc1ccc(-c2[c]cccn2)cc1 + [H] (hydrogen atom), 466.7
- C-H: Fc1ccc(-c2ccc[c]n2)cc1 + [H] (hydrogen atom), 447.7

Fc1ccc(-c2cccnc2)cc1 (3-(4-fluorophenyl)pyridine)

- C-F: [F] (fluorine atom) + [c]1ccc(-c2cccnc2)cc1, 529.7
- C-C: Fc1cc[c]cc1 + [c]1cccnc1, 497.6
- C-H: Fc1[c]cc(-c2cccnc2)cc1 + [H] (hydrogen atom), 482.1
- C-H: Fc1ccc(-c2c[c]cnc2)cc1 + [H] (hydrogen atom), 473.2
- C-H: Fc1c[c]c(-c2cccnc2)cc1 + [H] (hydrogen atom), 472.5
- C-H: Fc1ccc(-c2[c]ccnc2)cc1 + [H] (hydrogen atom), 468.6
- C-H: Fc1ccc(-c2cc[c]nc2)cc1 + [H] (hydrogen atom), 450.6
- C-H: Fc1ccc(-c2[c]nccc2)cc1 + [H] (hydrogen atom), 445.6

Fc1cccnc1C(F)(F)F

- C-F: [F] (fluorine atom) + FC(F)(F)c1[c]cccn1, 516.5
- C-F: F[C](F)c1ncccc1F + [F] (fluorine atom), 496.0
- C-H: Fc1[c]ccnc1C(F)(F)F + [H] (hydrogen atom), 483.0
- C-H: Fc1c[c]cnc1C(F)(F)F + [H] (hydrogen atom), 475.9
- C-H: Fc1cc[c]nc1C(F)(F)F + [H] (hydrogen atom), 457.6
- C-C: Fc1[c]nccc1 + F[C](F)F, 425.9